Isomers of C6H12O2S, computed (isolated molecules, 298.15 K, machine-learned potential, ±0.8 kJ/mol):

| isomer | enthalpy above the lowest of these (kJ/mol) |
| --- | --- |
| CS[C@H]1CO[C@@H](CO)C1 | 2 |
| CS[C@H]1CO[C@H](CO)C1 | 0 |